## Computed electron affinities of radicals (gas phase, 298.15 K, ±0.5 kcal/mol)

radical: anion; electron affinity (kcal/mol)
CCCOC(=O)[C](O)CO: CCCOC(=O)[C-](O)CO; 35.1
O=C(O)[CH]C1=CCCC1c1ccco1: O=C(O)[CH-]C1=CCCC1c1ccco1; 43.7
CCc1ccccc1[O]: CCc1ccccc1[O-]; 52.0
CCCOC(=O)C(O)C[O]: CCCOC(=O)C(O)C[O-]; 63.5
CCCOC(=O)C([O])CO: CCCOC(=O)C([O-])CO; 65.2
CSCNC(=O)C([S])CBr: CSCNC(=O)C([S-])CBr; 73.8
CSC[N]C(=O)C(S)CBr: CSC[N-]C(=O)C(S)CBr; 79.0
[O]C(=O)CC1=CCCC1c1ccco1: O=C([O-])CC1=CCCC1c1ccco1; 82.5